Calculated effects of one substituent (isolated molecules, 298.15 K, from a machine-learned potential, ±2 kJ/mol)

**Bond dissociation enthalpy**

| substituent | molecule | product | bond dissociation enthalpy (kJ/mol) |
| --- | --- | --- | --- |
| H | CC(=O)N(C)CC1CCC1 | C[C]=O + C[N]CC1CCC1 | 376.5 |
| propynyl | CC#CCC(=O)N(C)CC1CCC1 | CC#CC[C]=O + C[N]CC1CCC1 | 383.1 |
| 4-methoxyphenyl | COc1ccc(CC(=O)N(C)CC2CCC2)cc1 | COc1ccc(C[C]=O)cc1 + C[N]CC1CCC1 | 383.5 |
| chloromethyl | CN(CC1CCC1)C(=O)CCCl | C[N]CC1CCC1 + O=[C]CCCl | 383.7 |
| 2-thienyl | CN(CC1CCC1)C(=O)Cc1cccs1 | C[N]CC1CCC1 + O=[C]Cc1cccs1 | 386.3 |
| nitro | CN(CC1CCC1)C(=O)C[N+](=O)[O-] | C[N]CC1CCC1 + O=[C]C[N+](=O)[O-] | 390.2 |
| acetamido | CC(=O)NCC(=O)N(C)CC1CCC1 | CC(=O)NC[C]=O + C[N]CC1CCC1 | 394.4 |
| methylsulfonyl | CN(CC1CCC1)C(=O)CS(C)(=O)=O | C[N]CC1CCC1 + CS(=O)(=O)C[C]=O | 402.1 |

**Deprotonation enthalpy**

| substituent | molecule | product | deprotonation enthalpy (kJ/mol) |
| --- | --- | --- | --- |
| nitro | O=C(CO)NC[N+](=O)[O-] | O=C(CO)N[CH-][N+](=O)[O-] | 1420.4 |
| formyl | O=CCNC(=O)CO | O=C[CH-]NC(=O)CO | 1443.1 |
| acetyl | CC(=O)CNC(=O)CO | CC(=O)[CH-]NC(=O)CO | 1455.6 |
| carboxy | O=C(O)CNC(=O)CO | O=C(O)[CH-]NC(=O)CO | 1469.3 |
| cyano | N#CCNC(=O)CO | N#C[CH-]NC(=O)CO | 1474.7 |
| methoxycarbonyl | COC(=O)CNC(=O)CO | COC(=O)[CH-]NC(=O)CO | 1483.3 |
| methylsulfonyl | CS(=O)(=O)CNC(=O)CO | CS(=O)(=O)[CH-]NC(=O)CO | 1487.7 |
| carbamoyl | NC(=O)CNC(=O)CO | NC(=O)[CH-]NC(=O)CO | 1495.0 |

**Imine formation with methylamine with CN**

| substituent | molecule | product | reaction enthalpy (kJ/mol) |
| --- | --- | --- | --- |
| carboxy | O=C(O)C(=O)Cc1ccc(Cl)cc1 | CN=C(Cc1ccc(Cl)cc1)C(=O)O + O | -27.4 |
| H | O=CCc1ccc(Cl)cc1 | CN=CCc1ccc(Cl)cc1 + O | -23.5 |
| methoxycarbonyl | COC(=O)C(=O)Cc1ccc(Cl)cc1 | CN=C(Cc1ccc(Cl)cc1)C(=O)OC + O | -17.0 |
| vinyl | C=CC(=O)Cc1ccc(Cl)cc1 | C=CC(Cc1ccc(Cl)cc1)=NC + O | -7.6 |
| dimethylphosphino | CP(C)C(=O)Cc1ccc(Cl)cc1 | CN=C(Cc1ccc(Cl)cc1)P(C)C + O | -4.1 |
| aminomethyl | NCC(=O)Cc1ccc(Cl)cc1 | CN=C(CN)Cc1ccc(Cl)cc1 + O | 0.3 |
| tert-butyl | CC(C)(C)C(=O)Cc1ccc(Cl)cc1 | CN=C(Cc1ccc(Cl)cc1)C(C)(C)C + O | 1.4 |